## Computed conformers (gas phase, atoms numbered as in the SMILES, hydrogens last, ±0.1 kcal/mol)

### OCCC1=C[C@@H](c2cccs2)C1

conformer: shape | ΔE (kcal/mol)
1: H13-O1-C2-C3 -53°; O1-C2-C3-C4 62°; C2-C3-C4-C5 -110°; C5-C6-C7-C8 6° | 0.00
2: H13-O1-C2-C3 48°; O1-C2-C3-C4 -63°; C2-C3-C4-C5 105°; C5-C6-C7-C8 -148° | 0.00
3: H13-O1-C2-C3 48°; O1-C2-C3-C4 -63°; C2-C3-C4-C5 106°; C5-C6-C7-C8 15° | 0.31
4: H13-O1-C2-C3 72°; O1-C2-C3-C4 -58°; C2-C3-C4-C5 -76°; C5-C6-C7-C8 -155° | 0.74
5: H13-O1-C2-C3 178°; O1-C2-C3-C4 -68°; C2-C3-C4-C5 -118°; C5-C6-C7-C8 -149° | 1.10

### C[C@@H](Cl)Nc1cccc2ncncc12

1: C1-C2-N4-C5 171°; C2-N4-C5-C6 -5° | 0.00
2: C1-C2-N4-C5 174°; C2-N4-C5-C6 107° | 1.25
3: C1-C2-N4-C5 -54°; C2-N4-C5-C6 -85° | 3.09
4: C1-C2-N4-C5 75°; C2-N4-C5-C6 11° | 4.60

### Br/C=C/c1cccc(-c2ccco2)c1

1: C2-C3-C4-C5 180°; C7-C8-C9-C10 0° | 0.00
2: C2-C3-C4-C5 0°; C7-C8-C9-C10 0° | 0.13

### C#CCc1cccc(-c2ccc(F)cc2)c1

1: C2-C3-C4-C5 -110°; C7-C8-C9-C10 -38° | 0.00
2: C2-C3-C4-C5 -63°; C7-C8-C9-C10 -142° | 0.11
3: C2-C3-C4-C5 -86°; C7-C8-C9-C10 -40° | 0.12
4: C2-C3-C4-C5 104°; C7-C8-C9-C10 141° | 0.17
5: C2-C3-C4-C5 -79°; C7-C8-C9-C10 -141° | 0.20

### C[Si](C)(C)[C@@H]1OCOO1

1: C1-Si2-C5-O6 179° | 0.00
2: C1-Si2-C5-O6 -62° | 2.99

### C[C@@H](CCO)Oc1nccnc1C(=O)O

1: C1-C2-C3-C4 -165°; C2-C3-C4-O5 -50°; C3-C4-O5-H24 -46°; C1-C2-O6-C7 97°; C2-O6-C7-N8 -21°; hydrogen bond O5-H···O14 2.06 Å; hydrogen bond O15-H···N11 1.97 Å | 0.00
2: C1-C2-C3-C4 177°; C2-C3-C4-O5 57°; C3-C4-O5-H24 72°; C1-C2-O6-C7 86°; C2-O6-C7-N8 -9°; hydrogen bond O15-H···N11 1.95 Å | 1.64
3: C1-C2-C3-C4 -179°; C2-C3-C4-O5 176°; C3-C4-O5-H24 76°; C1-C2-O6-C7 83°; C2-O6-C7-N8 -3°; hydrogen bond O15-H···N11 1.96 Å | 2.28
4: C1-C2-C3-C4 -173°; C2-C3-C4-O5 -71°; C3-C4-O5-H24 82°; C1-C2-O6-C7 -70°; C2-O6-C7-N8 21°; hydrogen bond O5-H···O14 2.03 Å; hydrogen bond O15-H···N11 1.99 Å | 2.41
5: C1-C2-C3-C4 -70°; C2-C3-C4-O5 -56°; C3-C4-O5-H24 -54°; C1-C2-O6-C7 156°; C2-O6-C7-N8 1°; hydrogen bond O15-H···N11 1.95 Å | 2.88